# Conformers (computed, gas phase, atoms numbered as in the SMILES, hydrogens last, from a machine-learned potential, ±0.4 kJ/mol)

## CN[C@@H]1C[C@@H]2NCCC[C@H]2[C@](C(=O)O)(S(C)(=O)=O)N1

| conformer | shape | relative energy (kJ/mol) |
| --- | --- | --- |
| 1 | C1-N2-C3-C4 69°; C10-C11-C12-O13 93°; C11-C12-O14-H36 -7°; C10-C11-S15-C16 -52°; N2 on C3 equatorial; N6 on C5 equatorial; C9 on C10 equatorial; C12 on C11 axial; S15 on C11 equatorial; C4 on C5 equatorial; C11 on C10 equatorial; hydrogen bond O14-H···O18 1.81 Å | 0.0 |
| 2 | C1-N2-C3-C4 -68°; C10-C11-C12-O13 165°; C11-C12-O14-H36 -177°; C10-C11-S15-C16 -155°; N2 on C3 equatorial; N6 on C5 equatorial; C9 on C10 equatorial; C12 on C11 axial; S15 on C11 equatorial; C4 on C5 equatorial; C11 on C10 equatorial | 3.0 |
| 3 | C1-N2-C3-C4 -174°; C10-C11-C12-O13 144°; C11-C12-O14-H36 -176°; C10-C11-S15-C16 -48°; N2 on C3 equatorial; N6 on C5 equatorial; C9 on C10 equatorial; C12 on C11 axial; S15 on C11 equatorial; C4 on C5 equatorial; C11 on C10 equatorial | 4.0 |
| 4 | C1-N2-C3-C4 46°; C10-C11-C12-O13 139°; C11-C12-O14-H36 -176°; C10-C11-S15-C16 -51°; N2 on C3 equatorial; N6 on C5 equatorial; C9 on C10 equatorial; C12 on C11 axial; S15 on C11 equatorial; C4 on C5 equatorial; C11 on C10 equatorial | 13.2 |
| 5 | C1-N2-C3-C4 -68°; C10-C11-C12-O13 148°; C11-C12-O14-H36 -180°; C10-C11-S15-C16 91°; N2 on C3 equatorial; N6 on C5 equatorial; C9 on C10 equatorial; C12 on C11 axial; S15 on C11 equatorial; C4 on C5 equatorial; C11 on C10 equatorial | 16.6 |

## CN[C@@H]1C[C@H]2NCCC[C@@H]2[C@@](C(=O)O)(S(C)(=O)=O)N1

| conformer | shape | relative energy (kJ/mol) |
| --- | --- | --- |
| 1 | C1-N2-C3-C4 -160°; C10-C11-C12-O13 94°; C11-C12-O14-H36 -9°; C10-C11-S15-C16 -164°; N2 on C3 axial; N6 on C5 equatorial; C9 on C10 equatorial; C12 on C11 axial; S15 on C11 equatorial; C4 on C5 equatorial; C11 on C10 equatorial; hydrogen bond O14-H···N2 1.65 Å; hydrogen bond N19-H···O18 2.01 Å | 0.0 |
| 2 | C1-N2-C3-C4 -173°; C10-C11-C12-O13 76°; C11-C12-O14-H36 -7°; C10-C11-S15-C16 -68°; hydrogen bond O14-H···N19 1.87 Å; hydrogen bond N19-H···O17 2.27 Å | 10.6 |
| 3 | C1-N2-C3-C4 -163°; C10-C11-C12-O13 178°; C11-C12-O14-H36 177°; C10-C11-S15-C16 168°; N2 on C3 axial; N6 on C5 equatorial; C9 on C10 equatorial; C12 on C11 axial; S15 on C11 equatorial; C4 on C5 equatorial; C11 on C10 equatorial | 16.4 |
| 4 | C1-N2-C3-C4 -83°; C10-C11-C12-O13 80°; C11-C12-O14-H36 -7°; C10-C11-S15-C16 -62°; hydrogen bond O14-H···N19 1.91 Å | 21.3 |
| 5 | C1-N2-C3-C4 43°; C10-C11-C12-O13 75°; C11-C12-O14-H36 -7°; C10-C11-S15-C16 -66°; hydrogen bond O14-H···N19 1.86 Å | 21.8 |

## CN[C@@H]1C[C@H]2NCCC[C@H]2[C@@](C(=O)O)(S(C)(=O)=O)N1

| conformer | shape | relative energy (kJ/mol) |
| --- | --- | --- |
| 1 | C1-N2-C3-C4 -160°; C10-C11-C12-O13 63°; C11-C12-O14-H36 13°; C10-C11-S15-C16 -44°; hydrogen bond O14-H···N2 1.63 Å; hydrogen bond N19-H···O17 2.18 Å | 0.0 |
| 2 | C1-N2-C3-C4 -51°; C10-C11-C12-O13 71°; C11-C12-O14-H36 7°; C10-C11-S15-C16 -156°; N2 on C3 axial; N6 on C5 equatorial; C9 on C10 axial; C12 on C11 axial; S15 on C11 equatorial; C4 on C5 axial; C11 on C10 equatorial; hydrogen bond O14-H···N2 1.62 Å; hydrogen bond N19-H···O18 2.06 Å | 2.7 |
| 3 | C1-N2-C3-C4 -162°; C10-C11-C12-O13 -173°; C11-C12-O14-H36 178°; C10-C11-S15-C16 -173°; N2 on C3 axial; N6 on C5 equatorial; C9 on C10 axial; C12 on C11 axial; S15 on C11 equatorial; C4 on C5 axial; C11 on C10 equatorial | 15.0 |
| 4 | C1-N2-C3-C4 -72°; C10-C11-C12-O13 46°; C11-C12-O14-H36 2°; C10-C11-S15-C16 -151°; hydrogen bond O14-H···N19 1.82 Å; hydrogen bond N19-H···O18 2.14 Å | 22.3 |
| 5 | C1-N2-C3-C4 -158°; C10-C11-C12-O13 10°; C11-C12-O14-H36 178°; C10-C11-S15-C16 -172°; N2 on C3 axial; N6 on C5 equatorial; C9 on C10 axial; C12 on C11 axial; S15 on C11 equatorial; C4 on C5 axial; C11 on C10 equatorial | 22.4 |

## C[C@@H](C(=O)n1cncn1)C1(N)CCCCC1

| conformer | shape | relative energy (kJ/mol) |
| --- | --- | --- |
| 1 | C1-C2-C3-O4 89°; C2-C3-N5-C6 177°; C1-C2-C10-N11 -54°; C2-C10-N11-H23 -66°; C2 on C10 axial; N11 on C10 equatorial; hydrogen bond N11-H···O4 2.23 Å | 0.0 |
| 2 | C1-C2-C3-O4 46°; C2-C3-N5-C6 180°; C1-C2-C10-N11 -165°; C2-C10-N11-H23 -62°; C2 on C10 axial; N11 on C10 equatorial | 14.4 |
| 3 | C1-C2-C3-O4 40°; C2-C3-N5-C6 -178°; C1-C2-C10-N11 74°; C2-C10-N11-H23 58°; C2 on C10 axial; N11 on C10 equatorial | 17.7 |
| 4 | C1-C2-C3-O4 88°; C2-C3-N5-C6 178°; C1-C2-C10-N11 -162°; C2-C10-N11-H23 80°; C2 on C10 axial; N11 on C10 equatorial; hydrogen bond N11-H···O4 2.29 Å | 20.3 |
| 5 | C1-C2-C3-O4 84°; C2-C3-N5-C6 178°; C1-C2-C10-N11 -58°; C2-C10-N11-H23 59°; hydrogen bond N11-H···O4 2.28 Å | 22.1 |

## NC(=O)N1CC[C@@H](Cl)CC1=O

| conformer | shape | relative energy (kJ/mol) |
| --- | --- | --- |
| 1 | H12-N1-C2-O3 -6°; N1-C2-N4-C5 180°; hydrogen bond N1-H···O11 1.82 Å | 0.0 |
| 2 | H12-N1-C2-O3 174°; N1-C2-N4-C5 -179°; hydrogen bond N1-H···O11 1.82 Å | 0.3 |
| 3 | H12-N1-C2-O3 2°; N1-C2-N4-C5 179°; hydrogen bond N1-H···O11 1.85 Å | 5.1 |
| 4 | H12-N1-C2-O3 -180°; N1-C2-N4-C5 178°; hydrogen bond N1-H···O11 1.85 Å | 7.3 |

## OC[C@@H]1[C@H]2[C@H](Cl)[C@@H]12

| conformer | shape | relative energy (kJ/mol) |
| --- | --- | --- |
| 1 | H8-O1-C2-C3 -57°; O1-C2-C3-C4 155° | 0.0 |
| 2 | H8-O1-C2-C3 172°; O1-C2-C3-C4 152° | 2.5 |
| 3 | H8-O1-C2-C3 -179°; O1-C2-C3-C4 36° | 2.7 |
| 4 | H8-O1-C2-C3 -63°; O1-C2-C3-C4 -78° | 2.8 |
| 5 | H8-O1-C2-C3 -71°; O1-C2-C3-C4 39° | 3.1 |